Bond lengths and angles (calculated, isolated molecules, atoms numbered as in the SMILES, hydrogens last)

**CC(=O)Oc1ccc(CCl)o1**

bond: length (Å)
C1-C2: 1.496
C2=O3: 1.196
C2-O4: 1.369
O4-C5: 1.354
C5:C6: 1.356
C6:C7: 1.435
C7:C8: 1.354
C8-C9: 1.469
C9-Cl10: 1.801
C8:O11: 1.371
O11:C5: 1.346
C1-H12: 1.087
C1-H13: 1.083
C1-H14: 1.088
C6-H15: 1.071
C7-H16: 1.076
C9-H17: 1.084
C9-H18: 1.085

angle: value (degrees)
C1-C2-O3: 126.8
C1-C2-O4: 109.5
O3-C2-O4: 123.7
C2-O4-C5: 119.6
O4-C5-C6: 136.9
O4-C5-O11: 110.7
C6-C5-O11: 112.4
C5-C6-C7: 104.4
C6-C7-C8: 107.1
C7-C8-C9: 133.3
C7-C8-O11: 109.9
C9-C8-O11: 116.8
C8-C9-Cl10: 112.2
C8-O11-C5: 106.2

**CP(C)[C@@]1(Cl)CNCC[C@@H]1Br**

bond: length (Å)
C1-P2: 1.838
P2-C3: 1.832
P2-C4: 1.879
C4-Cl5: 1.804
C4-C6: 1.553
C6-N7: 1.446
N7-C8: 1.455
C8-C9: 1.528
C9-C10: 1.517
C10-Br11: 1.955
C10-C4: 1.530
C1-H12: 1.090
C1-H13: 1.091
C1-H14: 1.087
C3-H15: 1.085
C3-H16: 1.091
C3-H17: 1.089
C6-H18: 1.087
C6-H19: 1.095
N7-H20: 1.013
C8-H21: 1.089
C8-H22: 1.093
C9-H23: 1.091
C9-H24: 1.090
C10-H25: 1.091

angle: value (degrees)
C1-P2-C3: 97.5
C1-P2-C4: 100.2
C3-P2-C4: 105.1
P2-C4-Cl5: 113.6
P2-C4-C6: 107.7
P2-C4-C10: 111.7
Cl5-C4-C6: 106.8
Cl5-C4-C10: 110.1
C6-C4-C10: 106.5
C4-C6-N7: 115.5
C6-N7-C8: 111.9
N7-C8-C9: 113.2
C8-C9-C10: 109.7
C9-C10-Br11: 108.7